Enthalpies of isomers (computed, gas phase, 298.15 K, ±1 kJ/mol)

C9H9ClO

{"isomer": "C=C(/C=C/c1ccco1)CCl", "relative_enthalpy_kj_per_mol": 0}
{"isomer": "C=C(/C=C\\c1ccco1)CCl", "relative_enthalpy_kj_per_mol": 24}

C10H24N2OSSi

{"isomer": "COC[Si](C)(C)[C@@H]1N[C@H](N(C)C)CCS1", "relative_enthalpy_kj_per_mol": 0}
{"isomer": "COC[Si](C)(C)[C@@H]1N[C@@H](N(C)C)CCS1", "relative_enthalpy_kj_per_mol": 9}

C10H9NO4S

{"isomer": "O=C(/C=C\\S)OCc1ccc([N+](=O)[O-])cc1", "relative_enthalpy_kj_per_mol": 0}
{"isomer": "O=C(/C=C/S)OCc1ccc([N+](=O)[O-])cc1", "relative_enthalpy_kj_per_mol": 6}

C4H5NO4

{"isomer": "CC(=O)O/C=C/[N+](=O)[O-]", "relative_enthalpy_kj_per_mol": 0}
{"isomer": "CC(=O)O/C=C\\[N+](=O)[O-]", "relative_enthalpy_kj_per_mol": 11}